Bond strengths of C=CC(C#N)NC(=O)c1ccccc1 (calculated, gas phase, 298.15 K, ±2 kJ/mol):

bond	radicals formed	bond dissociation enthalpy (kJ/mol)
C-H	C=CC(C#N)NC(=O)c1c[c]ccc1 + hydrogen atom ([H])	473
C-H	C=CC(C#N)NC(=O)c1cc[c]cc1 + hydrogen atom ([H])	473
C-H	[CH]=CC(C#N)NC(=O)c1ccccc1 + hydrogen atom ([H])	469
C-H	C=[C]C(C#N)NC(=O)c1ccccc1 + hydrogen atom ([H])	465
C-H	C=CC(C#N)NC(=O)c1[c]cccc1 + hydrogen atom ([H])	464
N-H	C=CC(C#N)[N]C(=O)c1ccccc1 + hydrogen atom ([H])	450
C-C	C=CC(C#N)N[C]=O + phenyl radical ([c]1ccccc1)	429
C-N	C=CC([NH])C#N + O=[C]c1ccccc1	406
C-C	C=C[CH]NC(=O)c1ccccc1 + [C]#N	402
C-C	vinyl radical ([CH]=C) + N#C[CH]NC(=O)c1ccccc1	355
C-H	C=C[C](C#N)NC(=O)c1ccccc1 + hydrogen atom ([H])	321
C-N	C=C[CH]C#N + [NH]C(=O)c1ccccc1	303